# Geometry and vibrations, calculated (gas phase, Å, at the energy minimum)

## COc1ccc([C@@H](CS)OC(C)=O)cc1, C11H14O3S

Vibrational wavenumbers, cm⁻¹: 24, 38, 53, 63, 85, 90, 107, 142, 178, 213, 245, 257, 265, 281, 308, 359, 420, 437, 472, 495, 558, 577, 608, 643, 671, 708, 748, 770, 812, 826, 848, 852, 932, 953, 978, 987, 1023, 1031, 1053, 1071, 1081, 1098, 1128, 1183, 1195, 1201, 1214, 1238, 1271, 1279, 1288, 1329, 1339, 1351, 1401, 1411, 1460, 1479, 1480, 1481, 1488, 1507, 1518, 1557, 1632, 1665, 1800, 2699, 3024, 3064, 3071, 3093, 3101, 3130, 3141, 3160, 3177, 3180, 3187, 3205, 3222
Zero-point energy: 145.4 kcal/mol
Entropy at 298.15 K (vibrations below 60 cm^-1 counted as 60): 536.1 J/(mol K)
Rotational constants (GHz): 0.657, 0.339, 0.258

29
COc1ccc([C@@H](CS)OC(C)=O)cc1
C 1.401 0.393 1.637
C -0.118 -1.657 -2.539
H 0.878 -1.639 1.196
C -0.693 1.071 -0.064
C -0.156 -1.325 -4.000
H -1.148 -1.504 -4.407
C -1.235 -1.355 -0.475
S -2.990 -1.653 1.652
H -1.498 1.343 -0.734
H -3.244 -2.081 -0.641
C 0.638 -0.599 1.020
H 3.282 3.419 3.100
C -0.412 -0.279 0.174
H 0.588 -1.914 -4.525
H -2.310 -0.602 2.125
O 1.787 2.777 1.928
H 2.213 0.108 2.288
C -2.706 -1.304 -0.099
H 0.069 -0.266 -4.121
C 2.872 2.467 2.782
H 3.638 1.898 2.254
C 0.057 2.067 0.535
O 0.770 -2.244 -1.978
H -0.151 3.112 0.355
H 2.538 1.904 3.655
H -3.139 -0.343 -0.367
O -1.220 -1.193 -1.914
C 1.109 1.730 1.391
H -0.821 -2.331 -0.229

## COc1ccc(C[C@@H](OC(C)=O)[C@H]2CO2)cc1, C13H16O4

Vibrational wavenumbers, cm⁻¹: 25, 39, 41, 51, 65, 86, 88, 111, 149, 170, 198, 248, 264, 284, 327, 357, 359, 393, 424, 447, 497, 520, 545, 575, 613, 647, 660, 730, 774, 811, 830, 840, 856, 882, 911, 932, 956, 973, 977, 1013, 1032, 1064, 1071, 1076, 1082, 1100, 1128, 1151, 1161, 1173, 1183, 1197, 1213, 1228, 1242, 1283, 1288, 1290, 1326, 1329, 1335, 1356, 1383, 1412, 1455, 1468, 1480, 1481, 1488, 1494, 1507, 1518, 1537, 1556, 1629, 1665, 1794, 3022, 3048, 3067, 3090, 3090, 3108, 3115, 3134, 3142, 3158, 3170, 3171, 3182, 3205, 3212, 3219
Zero-point energy: 170.1 kcal/mol
Entropy at 298.15 K (vibrations below 60 cm^-1 counted as 60): 558.5 J/(mol K)
Rotational constants (GHz): 0.952, 0.223, 0.203

33
COc1ccc(C[C@@H](OC(C)=O)[C@H]2CO2)cc1
H 2.694 -2.127 0.702
H -0.002 1.054 1.997
H -1.644 3.728 -3.792
H 3.060 -3.032 2.779
H 2.708 -4.733 3.151
O 0.930 2.472 -2.522
H 0.357 1.734 -0.361
C 0.771 -2.813 1.400
C 1.082 -1.074 -0.235
H -1.903 -0.001 -1.453
O 1.185 -3.765 2.278
H -1.257 -3.283 1.879
C 1.623 -2.020 0.636
H -0.900 4.924 -2.742
C -0.174 2.951 -2.459
C -0.845 0.176 -1.252
C -1.128 -1.707 0.415
C 2.580 -3.943 2.419
C -1.544 1.736 0.589
H -2.202 -1.592 0.335
C -0.686 1.558 -0.623
H 0.027 4.266 -4.111
C -0.703 4.039 -3.343
H -2.614 1.673 0.419
C -1.020 1.411 1.911
H -1.703 1.101 2.691
O -1.102 2.571 -1.560
C -0.611 -2.654 1.283
H -0.320 0.183 -2.207
H 3.038 -4.244 1.475
O -1.154 2.771 1.489
C -0.291 -0.899 -0.358
H 1.751 -0.461 -0.826